Relaxed molecules, calculated positions (Å). Atoms in the order of the SMILES, hydrogens last

C1: at (4.242, 1.244, -1.857)
C2: at (3.307, 0.213, -1.278)
O3: at (3.657, -0.540, -0.397)
C4: at (1.914, 0.165, -1.872)
C5: at (0.946, -0.724, -1.117)
C6: at (-0.418, -0.868, -1.787)
C7: at (-1.271, -1.503, -0.689)
C8: at (-0.791, -0.836, 0.621)
C9: at (-1.774, 0.195, 1.131)
C10: at (-3.117, -0.277, 1.738)
C11: at (-2.994, 0.862, 2.775)
C12: at (-1.481, 0.912, 2.469)
C13: at (0.579, -0.204, 0.278)
H14: at (4.296, 1.141, -2.941)
H15: at (5.230, 1.134, -1.421)
H16: at (3.858, 2.243, -1.648)
H17: at (2.025, -0.170, -2.909)
H18: at (1.527, 1.187, -1.932)
H19: at (1.394, -1.716, -1.014)
H20: at (-0.387, -1.456, -2.705)
H21: at (-0.803, 0.125, -2.040)
H22: at (-1.077, -2.576, -0.661)
H23: at (-2.342, -1.371, -0.847)
H24: at (-0.671, -1.593, 1.401)
H25: at (-1.964, 0.939, 0.350)
H26: at (-2.998, -1.253, 2.209)
H27: at (-3.996, -0.295, 1.097)
H28: at (-3.496, 1.764, 2.430)
H29: at (-3.300, 0.655, 3.797)
H30: at (-0.994, 1.885, 2.438)
H31: at (-0.921, 0.255, 3.136)
H32: at (0.473, 0.885, 0.232)
H33: at (1.348, -0.424, 1.015)

Bonds of each atom but hydrogen, with their lengths:
C1: C2 1.507, H14 1.090, H15 1.086, H16 1.090
C2: C1 1.507, O3 1.211, C4 1.515
O3: C2 1.211
C4: C2 1.515, C5 1.516, H17 1.095, H18 1.094
C5: C4 1.516, C6 1.526, C13 1.533, H19 1.093
C6: C5 1.526, C7 1.529, H20 1.091, H21 1.095
C7: C6 1.529, C8 1.546, H22 1.091, H23 1.091
C8: C7 1.546, C9 1.513, C13 1.547, H24 1.094
C9: C8 1.513, C10 1.548, C12 1.546, H25 1.095
C10: C9 1.548, C11 1.545, H26 1.090, H27 1.088
C11: C10 1.545, C12 1.544, H28 1.088, H29 1.087
C12: C9 1.546, C11 1.544, H30 1.089, H31 1.091
C13: C5 1.533, C8 1.547, H32 1.095, H33 1.088

Double bond: C2=O3

C8 [C@H]: H24, C9, C13 anticlockwise seen from C7

SMILES: CC(=O)C[C@@H]1CC[C@H](C2CCC2)C1

O1: at (1.068, 0.837, -0.807)
C2: at (-0.101, 0.420, -0.235)
O3: at (-0.126, 0.314, 1.192)
C4: at (-0.111, -0.866, 0.429)
Cl5: at (-1.559, -1.848, 0.463)
H6: at (1.059, 1.795, -0.878)
H7: at (-1.016, 0.813, -0.660)
H8: at (0.787, -1.464, 0.494)

Bonds of each atom but hydrogen, with their lengths:
O1: C2 1.367, H6 0.961
C2: O1 1.367, O3 1.431, C4 1.447, H7 1.083
O3: C2 1.431, C4 1.405
C4: C2 1.447, O3 1.405, Cl5 1.750, H8 1.081
Cl5: C4 1.750

SMILES: O[C@@H]1O[C@H]1Cl